Electron affinities of radicals (calculated, gas phase, 298.15 K, from a machine-learned potential, ±0.5 kcal/mol)

radical,anion,electron affinity (kcal/mol)
CC=NOC(=O)[CH]O,CC=NOC(=O)[CH-]O,30.7
CC=NOC(=O)C[O],CC=NOC(=O)C[O-],53.7